# Calculated conformers of N#Cc1ccc(/C(Cc2cccs2)=N\O)cc1 (isolated molecules, atoms numbered as in the SMILES, hydrogens last, ±0.4 kJ/mol)

conformer: shape, ΔE (kJ/mol)
1: C5-C6-C7-C8 124°; C6-C7-C8-C9 -60°; C7-C8-C9-C10 114°; C7-N14-O15-H25 -178°, 0.00
2: C5-C6-C7-C8 120°; C6-C7-C8-C9 -63°; C7-C8-C9-C10 -78°; C7-N14-O15-H25 -178°, 1.49
3: C5-C6-C7-C8 57°; C6-C7-C8-C9 62°; C7-C8-C9-C10 74°; C7-N14-O15-H25 178°, 1.54